## Calculated enthalpies of homolysis (isolated molecules, 298.15 K, from a machine-learned potential, ±2 kJ/mol)

### C=CC=C(SC)C(=O)S

bond	radicals formed	enthalpy of homolysis (kJ/mol)
C-S	C=CC=C([S])C(=O)S + methyl radical ([CH3])	270
C-S	C=CC=C([C]=O)SC + sulfanyl radical ([SH])	305
S-H	C=CC=C(SC)C(=O)[S] + hydrogen atom ([H])	351
C-C	C=CC=[C]SC + O=[C]S	360
C-S	C=CC=[C]C(=O)S + C[S]	361
C-H	[CH2]SC(=CC=C)C(=O)S + hydrogen atom ([H])	400
C-H	C=[C]C=C(SC)C(=O)S + hydrogen atom ([H])	410
C-H	C=C[C]=C(SC)C(=O)S + hydrogen atom ([H])	430
C-H	[CH]=CC=C(SC)C(=O)S + hydrogen atom ([H])	468
C-C	vinyl radical ([CH]=C) + [CH]=C(SC)C(=O)S	496

### OB(O)c1nnn[nH]1

bond	radicals formed	enthalpy of homolysis (kJ/mol)
N-H	OB(O)C1=NN=N[N]1 + hydrogen atom ([H])	483
O-H	[O]B(O)c1nnn[nH]1 + hydrogen atom ([H])	501
C-B	O[B]O + [c]1nnn[nH]1	553
B-O	hydroxyl radical ([OH]) + O[B]c1nnn[nH]1	641